# Electron affinities of radicals, calculated (isolated molecules, 298.15 K, ±0.5 kcal/mol)

| radical | anion | electron affinity (kcal/mol) |
| --- | --- | --- |
| [NH]c1ccc(S)cn1 | [NH-]c1ccc(S)cn1 | 51.7 |
| Nc1ccc([S])cn1 | Nc1ccc([S-])cn1 | 51.4 |